## Computed reaction enthalpies from bond strengths (isolated molecules, 298.15 K, bond dissociation enthalpies in kJ/mol, machine-learned potential, ±2 kJ/mol)

COc1ccc(C=CCO)cc1 + hydrogen sulfide, S -> COc1ccc(C=CS)cc1 + methanol, CO; broken C-C in COc1ccc(C=CCO)cc1 409.6, S-H in hydrogen sulfide, S 380.5; formed C-S in COc1ccc(C=CS)cc1 361.4, C-H in methanol, CO 401.6; ΔH 790.1 - 763.0 = 27.1 kJ/mol